Calculated positions (nm), a relaxed molecule. Atoms in the order of the SMILES, hydrogens last

# CN(/C=C\c1ccc(N)cc1)C[C@H]1CO1

atom x y z
C1 -0.1966 0.1244 -0.2658
N2 -0.1343 0.0798 -0.1420
C3 -0.2168 0.0977 -0.0298
C4 -0.1853 0.0785 0.0996
C5 -0.0558 0.0448 0.1595
C6 -0.0515 -0.0183 0.2843
C7 0.0687 -0.0487 0.3464
C8 0.1900 -0.0154 0.2859
N9 0.3113 -0.0403 0.3506
C10 0.1871 0.0498 0.1625
C11 0.0665 0.0790 0.1005
C12 -0.0747 -0.0526 -0.1548
C13 0.0504 -0.0505 -0.2371
C14 0.0945 -0.1695 -0.3092
O15 0.0348 -0.0603 -0.3794
H16 -0.2291 0.2276 -0.2546
H17 -0.2833 0.0624 -0.2925
H18 -0.1247 0.1191 -0.3470
H19 -0.3173 0.1321 -0.0525
H20 -0.2670 0.0916 0.1694
H21 -0.1444 -0.0443 0.3333
H22 0.0688 -0.0977 0.4430
H23 0.3083 -0.1167 0.4160
H24 0.3902 -0.0486 0.2887
H25 0.2802 0.0790 0.1155
H26 0.0663 0.1307 0.0056
H27 -0.0500 -0.0894 -0.0554
H28 -0.1456 -0.1231 -0.2005
H29 0.1253 0.0219 -0.2067
H30 0.0339 -0.2591 -0.3048
H31 0.2000 -0.1841 -0.3287